**Computed conformers of CO[C@H]1[C@H](Br)[C@H](NN)NC[C@@H]1C(F)F (isolated molecules, atoms numbered as in the SMILES, hydrogens last, machine-learned potential, ±0.4 kJ/mol)**

conformer: shape | relative energy (kJ/mol)
1: C1-O2-C3-C4 119°; C4-C6-N7-N8 174°; C6-N7-N8-H22 152°; C10-C11-C12-F13 -62°; O2 on C3 equatorial; Br5 on C4 equatorial; N7 on C6 axial; C12 on C11 equatorial | 0.0
2: C1-O2-C3-C4 126°; C4-C6-N7-N8 173°; C6-N7-N8-H22 152°; C10-C11-C12-F13 168°; O2 on C3 equatorial; Br5 on C4 equatorial; N7 on C6 axial; C12 on C11 equatorial | 8.7
3: C1-O2-C3-C4 -57°; C4-C6-N7-N8 170°; C6-N7-N8-H22 -34°; C10-C11-C12-F13 41°; O2 on C3 equatorial; Br5 on C4 equatorial; N7 on C6 axial; C12 on C11 equatorial | 18.7
4: C1-O2-C3-C4 118°; C4-C6-N7-N8 91°; C6-N7-N8-H22 -85°; C10-C11-C12-F13 57°; O2 on C3 equatorial; Br5 on C4 equatorial; N7 on C6 axial; C12 on C11 equatorial | 19.3
5: C1-O2-C3-C4 80°; C4-C6-N7-N8 176°; C6-N7-N8-H22 -89°; C10-C11-C12-F13 62° | 24.1